## Isomers of C10H13FO, calculated (isolated molecules, 298.15 K, ±2 kJ/mol)

isomer: enthalpy above the lowest of these (kJ/mol)
COC[C@@H](CF)c1ccccc1: 66.1
CC[C@@H](F)c1ccc(OC)cc1: 37.7
CC[C@@H](C)Oc1ccc(F)cc1: 29.6
CCc1cc(C)c(OC)cc1F: 29.2
OCCCc1cccc(CF)c1: 27.2
CC(C)c1cccc(OCF)c1: 18.6
CO[C@@H](F)Cc1ccc(C)cc1: 11.2
CC[C@@H](O)Cc1ccc(F)cc1: 0.0